# Proton affinities (computed, isolated molecules, 298.15 K, ±0.5 kcal/mol)

## CNc1cnncn1

ion formed: atom | proton affinity (kcal/mol)
CNc1cn[nH+]cn1: N | 228.3
CNc1c[nH+]ncn1: N | 218.6
CNc1cnnc[nH+]1: N | 211.4
C[NH2+]c1cnncn1: N | 195.0

## ONCc1nn[nH]n1

ONCc1n[nH]n[nH+]1: N | 209.9
O[NH2+]Cc1nn[nH]n1: N | 206.2
ONCc1nn[nH][nH+]1: N | 195.8
ONCc1n[nH][nH+]n1: N | 189.2

## O=Cc1cnc(F)nc1

O=Cc1cnc(F)[nH+]c1: N | 197.4
[OH+]=Cc1cnc(F)nc1: O | 184.8